Enthalpies of homolysis, calculated (isolated molecules, 298.15 K, from a machine-learned potential, ±2 kJ/mol)

**CSc1cccc(OCc2ccccc2)c1**

bond	radicals formed	enthalpy of homolysis (kJ/mol)
C-H	CSc1[c]ccc(OCc2ccccc2)c1 + hydrogen atom, [H]	478.1
C-H	CSc1cc[c]c(OCc2ccccc2)c1 + hydrogen atom, [H]	473.8
C-H	CSc1cccc(OCc2cc[c]cc2)c1 + hydrogen atom, [H]	472.6
C-H	CSc1cccc(OCc2c[c]ccc2)c1 + hydrogen atom, [H]	471.1
C-H	CSc1c[c]cc(OCc2ccccc2)c1 + hydrogen atom, [H]	470.3
C-H	CSc1cccc(OCc2[c]cccc2)c1 + hydrogen atom, [H]	468.9
C-H	CSc1[c]c(OCc2ccccc2)ccc1 + hydrogen atom, [H]	464.3
C-O	CSc1c[c]ccc1 + [O]Cc1ccccc1	426.5
C-C	[CH2]Oc1cccc(SC)c1 + phenyl radical, [c]1ccccc1	420.4
C-H	[CH2]Sc1cccc(OCc2ccccc2)c1 + hydrogen atom, [H]	389.2
C-S	C[S] + [c]1cccc(OCc2ccccc2)c1	361.5
C-H	CSc1cccc(O[CH]c2ccccc2)c1 + hydrogen atom, [H]	354.7
C-S	methyl radical, [CH3] + [S]c1cccc(OCc2ccccc2)c1	280.2
C-O	CSc1cccc([O])c1 + benzyl radical, [CH2]c1ccccc1	224.3

**O=CC=CCCl**

bond	radicals formed	enthalpy of homolysis (kJ/mol)
C-H	O=C[C]=CCCl + hydrogen atom, [H]	462.1
C-H	O=CC=[C]CCl + hydrogen atom, [H]	454.9
C-C	[CH]=CC=O + [CH2]Cl	417.1
C-C	formyl radical, [CH]=O + [CH]=CCCl	406.5
C-H	O=[C]C=CCCl + hydrogen atom, [H]	378.5
C-H	O=CC=C[CH]Cl + hydrogen atom, [H]	340.0
C-Cl	[CH2]C=CC=O + chlorine atom, [Cl]	275.5

**Cc1c(C(=O)CF)cnc(C(N)=O)c1C(F)(F)F**

bond	radicals formed	enthalpy of homolysis (kJ/mol)
C-F	Cc1c(C(=O)CF)cnc(C(N)=O)c1[C](F)F + fluorine atom, [F]	492.9
N-H	Cc1c(C(=O)CF)cnc(C([NH])=O)c1C(F)(F)F + hydrogen atom, [H]	479.9
C-H	Cc1c(C(=O)CF)[c]nc(C(N)=O)c1C(F)(F)F + hydrogen atom, [H]	451.3
C-F	[CH2]C(=O)c1cnc(C(N)=O)c(C(F)(F)F)c1C + fluorine atom, [F]	426.5
C-C	Cc1[c]c(C(N)=O)ncc1C(=O)CF + F[C](F)F	418.1
C-N	Cc1c(C(=O)CF)cnc([C]=O)c1C(F)(F)F + amino radical, [NH2]	415.8
C-C	methyl radical, [CH3] + NC(=O)c1ncc(C(=O)CF)[c]c1C(F)(F)F	414.6
C-C	Cc1[c]cnc(C(N)=O)c1C(F)(F)F + O=[C]CF	395.1
C-H	[CH2]c1c(C(=O)CF)cnc(C(N)=O)c1C(F)(F)F + hydrogen atom, [H]	389.4
C-C	Cc1c(C(F)(F)F)[c]ncc1C(=O)CF + N[C]=O	379.3
C-H	Cc1c(C(=O)[CH]F)cnc(C(N)=O)c1C(F)(F)F + hydrogen atom, [H]	376.0
C-C	Cc1c([C]=O)cnc(C(N)=O)c1C(F)(F)F + [CH2]F	336.3

**C=CC1CC=CC(=O)C1**

bond	radicals formed	enthalpy of homolysis (kJ/mol)
C-H	C=CC1CC=[C]C(=O)C1 + hydrogen atom, [H]	472.9
C-H	[CH]=CC1CC=CC(=O)C1 + hydrogen atom, [H]	464.8
C-H	C=CC1C[C]=CC(=O)C1 + hydrogen atom, [H]	452.9
C-H	C=[C]C1CC=CC(=O)C1 + hydrogen atom, [H]	452.9
C-C	vinyl radical, [CH]=C + O=C1C=CC[CH]C1	415.0
C-H	C=CC1[CH]C(=O)C=CC1 + hydrogen atom, [H]	390.9
C-H	C=C[C]1CC=CC(=O)C1 + hydrogen atom, [H]	350.0
C-H	C=CC1[CH]C=CC(=O)C1 + hydrogen atom, [H]	349.5

**CC(C)(C)c1cocc1O**

bond	radicals formed	enthalpy of homolysis (kJ/mol)
C-H	CC(C)(C)c1co[c]c1O + hydrogen atom, [H]	503.1
C-H	CC(C)(C)c1[c]occ1O + hydrogen atom, [H]	498.6
C-O	CC(C)(C)c1[c]coc1 + hydroxyl radical, [OH]	471.7
C-C	tert-butyl radical, C[C](C)C + Oc1[c]coc1	451.6
C-H	[CH2]C(C)(C)c1cocc1O + hydrogen atom, [H]	424.4
O-H	CC(C)(C)c1cocc1[O] + hydrogen atom, [H]	331.8
C-C	methyl radical, [CH3] + C[C](C)c1cocc1O	328.5

**C=C(C)C1C=CCCC1CN**

bond	radicals formed	enthalpy of homolysis (kJ/mol)
C-H	[CH]=C(C)C1C=CCCC1CN + hydrogen atom, [H]	468.0
C-H	C=C(C)C1[C]=CCCC1CN + hydrogen atom, [H]	457.3
C-H	C=C(C)C1C=[C]CCC1CN + hydrogen atom, [H]	456.7
C-C	C=[C]C1C=CCCC1CN + methyl radical, [CH3]	415.4
N-H	C=C(C)C1C=CCCC1C[NH] + hydrogen atom, [H]	412.6
C-H	C=C(C)C1C=CC[CH]C1CN + hydrogen atom, [H]	412.0
C-H	C=C(C)C1C=CCC[C]1CN + hydrogen atom, [H]	404.8
C-H	C=C(C)C1C=CCCC1[CH]N + hydrogen atom, [H]	382.8
C-H	[CH2]C(=C)C1C=CCCC1CN + hydrogen atom, [H]	367.5
C-N	[CH2]C1CCC=CC1C(=C)C + amino radical, [NH2]	356.1
C-H	C=C(C)C1C=C[CH]CC1CN + hydrogen atom, [H]	350.3
C-C	C=[C]C + NCC1[CH]C=CCC1	343.8
C-C	C=C(C)C1[CH]CCC=C1 + [CH2]N	339.7
C-H	C=C(C)[C]1C=CCCC1CN + hydrogen atom, [H]	325.9

**Oc1ccc(S)cc1**

bond	radicals formed	enthalpy of homolysis (kJ/mol)
C-H	Oc1[c]cc(S)cc1 + hydrogen atom, [H]	473.8
C-H	Oc1c[c]c(S)cc1 + hydrogen atom, [H]	473.1
C-O	hydroxyl radical, [OH] + Sc1cc[c]cc1	466.5
C-S	Oc1cc[c]cc1 + sulfanyl radical, [SH]	368.4
O-H	[O]c1ccc(S)cc1 + hydrogen atom, [H]	351.9
S-H	Oc1ccc([S])cc1 + hydrogen atom, [H]	326.1

**CN(C)C=N**

bond	radicals formed	enthalpy of homolysis (kJ/mol)
C-H	CN(C)[C]=N + hydrogen atom, [H]	410.3
N-H	CN(C)C=[N] + hydrogen atom, [H]	404.8
C-H	[CH2]N(C)C=N + hydrogen atom, [H]	383.4
C-N	C[N]C + [CH]=N	383.0
C-N	methyl radical, [CH3] + C[N]C=N	335.7